**Conformers of c1c[nH]c(NC[C@@]23CCCNCC[C@H]2[C@@H]2CCC[C@@H]2C3)c1, computed (gas phase, atoms numbered as in the SMILES, hydrogens last, machine-learned potential, ±0.4 kJ/mol)**

| conformer | shape | energy above the lowest (kJ/mol) |
| --- | --- | --- |
| 1 | N3-C4-N5-C6 -84°; C4-N5-C6-C7 156°; N5-C6-C7-C8 -60° | 0.00 |
| 2 | N3-C4-N5-C6 91°; C4-N5-C6-C7 -166°; N5-C6-C7-C8 59° | 3.29 |
| 3 | N3-C4-N5-C6 94°; C4-N5-C6-C7 -175°; N5-C6-C7-C8 59° | 3.86 |
| 4 | N3-C4-N5-C6 59°; C4-N5-C6-C7 90°; N5-C6-C7-C8 60° | 7.11 |
| 5 | N3-C4-N5-C6 -178°; C4-N5-C6-C7 179°; N5-C6-C7-C8 174° | 7.60 |